# Calculated reaction energies (isolated molecules, 298.15 K, ±2 kJ/mol)

reaction: type | ΔH (kJ/mol)
CSC=CCS + hydrogen chloride (Cl) = CSC(Cl)CCS: addition of hydrogen chloride to the C=C bond | -59
CSC=CCS + bromine (BrBr) = CSC(Br)C(Br)CS: addition of bromine to the C=C bond | -107
CSC=CCS + methane (C) = CC=CSC + methanethiol (CS): exchange of groups with methane | 15
CSC=CCS + 1,3-butadiene (C=CC=C) = CSC1CC=CCC1CS: Diels-Alder reaction with 1,3-butadiene | -166
CSC=CCS + hydrogen ([H][H]) = CSCCCS: hydrogenation of the C=C bond | -117
CSC=CCS + hydrogen peroxide (OO) = CS(=O)C=CCS + water (O): oxidation of the sulfur atom with hydrogen peroxide | -211
CSC=CCS + hydrogen bromide (Br) = CSCC(Br)CS: addition of hydrogen bromide to the C=C bond | -71